# Computed geometry (gas phase, Å, at the energy minimum)

## COC(=O)[C@H]1C=CCC[C@H]1C(C)(C)C, C12H20O2

34
COC(=O)[C@H]1C=CCC[C@H]1C(C)(C)C
H -1.0101 0.3010 -1.6261
C 1.2142 1.8080 -0.9833
H 0.2344 -3.0582 -1.5795
C -0.3788 -2.2668 -1.1657
H -1.3190 2.6033 -1.5771
C -1.0699 2.6184 -0.5147
O 0.5835 -1.7646 1.5829
H 0.6213 2.6126 1.5502
C 1.0779 -1.3312 0.5738
H 3.0536 -2.3978 1.9235
H 4.1813 -1.1160 1.3933
C 3.1536 -1.3527 1.6433
H 1.0446 0.9095 1.6151
H 2.0253 1.1305 -0.7216
H -0.6149 1.4132 1.9265
H 2.8050 -0.7319 2.4655
H 1.5540 2.8264 -0.7887
C -2.6199 -1.4009 -0.4909
H 1.0961 -0.7703 -1.4569
C -1.8614 -0.2929 0.2326
H -2.1402 -3.3450 -1.4458
C 0.3394 -1.0196 -0.7145
H -1.9932 2.5125 0.0532
H -0.6506 3.5979 -0.2814
C -0.6574 0.1566 -0.5965
C 0.2655 1.6082 1.3149
H -2.5345 0.5426 0.4205
H -3.2307 -0.9751 -1.2940
H 1.0226 1.7197 -2.0550
C -0.0549 1.5216 -0.1782
H -3.3184 -1.8883 0.1921
O 2.3970 -1.0799 0.4592
C -1.6985 -2.4281 -1.0747
H -1.5168 -0.6629 1.1981

Rotational constants (GHz): 0.782, 0.697, 0.459

## N#Cc1cccc2nncc(C#CS(N)(=O)=O)c12, C11H6N4O2S

24
N#Cc1cccc2nncc(C#CS(N)(=O)=O)c12
C -0.0790 1.2064 3.4858
H 1.7927 2.2564 3.6076
C 2.3543 1.0539 -0.8144
H -0.3753 1.3984 4.5059
C 0.4096 -0.1939 -1.5315
C -0.5887 0.1886 1.3394
N 3.1126 1.7503 0.0620
O -2.1431 -0.5792 -3.9758
C 0.6409 0.6768 0.8041
N -1.9972 -2.6510 -2.6667
C -0.9286 0.4554 2.6492
H -1.4201 -3.4412 -2.4178
C -0.1797 -0.7565 -2.4261
H 2.7748 0.9518 -1.8038
H -2.5059 -2.2562 -1.8817
C 1.1087 1.6800 3.0021
O -0.3755 -2.2635 -4.4575
N 2.6880 1.9351 1.2760
C 1.4838 1.4216 1.6609
S -1.2094 -1.5579 -3.5530
C -1.5139 -0.5997 0.5780
C 1.1245 0.4989 -0.5162
N -2.3081 -1.2498 0.0423
H -1.8652 0.0754 3.0311

Rotational constants (GHz): 0.805, 0.231, 0.186

## CS(=O)(=O)COc1cccc(C(=O)O)c1, C9H10O5S

25
CS(=O)(=O)COc1cccc(C(=O)O)c1
C 0.0753 -0.3788 -3.8332
H 0.7739 2.6290 1.9899
C -1.0961 -0.1673 2.3155
H 0.4272 -1.3415 -4.1924
C 1.6461 -0.6772 -1.5540
C 0.7259 1.0233 0.5805
H -0.7806 -0.4838 -3.1732
H -0.1607 0.2773 -4.6675
C 0.3557 1.6589 1.7637
S 1.3757 0.4218 -2.9528
C -0.5509 1.0759 2.6360
O 0.8785 1.6759 -2.4673
H -3.0023 -0.6694 4.7999
O 0.4743 -0.9515 -0.8454
H -0.8400 1.5729 3.5485
H -1.1492 -1.7864 0.9085
O 2.5796 0.3701 -3.7289
C -2.0767 -0.8483 3.1974
C -0.7286 -0.8203 1.1452
H 1.3877 1.5206 -0.1112
O -2.5761 -1.9209 2.9693
H 2.0163 -1.6129 -1.9689
C 0.1852 -0.2236 0.2879
O -2.3661 -0.1380 4.3060
H 2.4259 -0.2057 -0.9534

Rotational constants (GHz): 1.540, 0.233, 0.215

## FCCC[C@H](F)Cl, C4H7ClF2

14
FCCC[C@H](F)Cl
F 2.8599 -0.7956 -0.2505
Cl 1.2106 -1.6431 -2.0083
C -0.7777 -0.1135 -0.0206
H -2.6311 0.9014 0.4141
H 0.9828 0.9322 -0.7214
C 1.5284 -1.0797 -0.3497
H 1.3150 -1.9229 0.3028
H 1.0376 0.4668 0.9795
C -1.5591 1.0873 0.4493
H -1.3273 1.9720 -0.1442
H -1.0195 -0.9623 0.6224
F -1.2297 1.3776 1.7683
C 0.7211 0.1448 -0.0134
H -1.1111 -0.3651 -1.0283

Rotational constants (GHz): 4.157, 0.943, 0.799

## C#C[C@H]1[C@H](N(C[C@H](O)F)C(C)=O)C[C@]2(B(O)O)NCCC[C@H]12, C14H22BFN2O4

44
C#C[C@H]1[C@H](N(C[C@H](O)F)C(C)=O)C[C@]2(B(O)O)NCCC[C@H]12
C -0.6444 -1.2860 -1.0931
H -1.3773 0.2208 4.6159
C -2.7017 -0.4441 -2.1311
C 0.7195 -0.0916 0.5999
C -2.8615 -1.3191 0.2020
H -0.9758 0.6127 -1.8099
O 4.2310 1.0148 0.1540
O -0.4368 -3.8995 -1.1730
H 4.5379 0.8439 2.1119
O -0.5682 -2.7295 -3.1737
C -0.7766 0.0053 0.9451
C 1.0915 2.2305 -0.0851
H -0.4610 -3.8144 -0.2205
H -3.2918 -1.1754 1.1949
H -0.6816 -1.8117 -3.4618
H 1.1208 -0.1165 -1.5617
H 3.5105 0.9139 -0.4795
C -1.2017 0.1626 3.5703
H 2.9068 3.4132 0.0352
H -0.9858 -2.1112 0.8865
H 1.5042 -1.6156 -0.7202
H -4.4796 -0.4277 -0.9114
N -1.2465 -0.3358 -2.0500
C 2.4419 1.2778 1.7604
O 0.1985 2.1254 -0.9169
H 1.5844 3.9871 1.0549
C -1.0190 0.1012 2.3788
H -3.0562 0.3032 -2.8405
F 3.5810 -0.7558 1.3893
C -1.3414 -1.2629 0.2868
C 1.8272 3.5381 0.0917
N 1.4536 1.1728 0.7020
H -3.2516 0.7210 -0.4091
C 3.7631 0.6225 1.3813
H 2.6388 2.3212 1.9842
H -2.9448 -1.4262 -2.5501
H -3.1549 -2.3191 -0.1315
C -3.4038 -0.2932 -0.7868
H 1.1780 -0.7455 1.3380
H -1.1952 0.8824 0.4532
H 1.4924 4.2013 -0.6978
B -0.5678 -2.7070 -1.8215
H 2.0539 0.8085 2.6641
C 0.7904 -0.7928 -0.7752

Rotational constants (GHz): 0.402, 0.208, 0.193